## Effects of one substituent (calculated, gas phase, 298.15 K, machine-learned potential, ±2 kJ/mol)

### Bond dissociation enthalpy

substituent: molecule | product | bond dissociation enthalpy (kJ/mol)
carbamoyl: CC(C)(C)CC#CCC(N)=O | CC(C)(C)[CH]C#CCC(N)=O + [H] | 376.5
cyano: CC(C)(C)CC#CCC#N | CC(C)(C)[CH]C#CCC#N + [H] | 378.3
methoxycarbonyl: COC(=O)CC#CCC(C)(C)C | COC(=O)CC#C[CH]C(C)(C)C + [H] | 377.0
acetoxy: CC(=O)OCC#CCC(C)(C)C | CC(=O)OCC#C[CH]C(C)(C)C + [H] | 377.0
methyl: CCC#CCC(C)(C)C | CCC#C[CH]C(C)(C)C + [H] | 375.2
fluoro: CC(C)(C)CC#CCF | CC(C)(C)[CH]C#CCF + [H] | 376.8
acetamido: CC(=O)NCC#CCC(C)(C)C | CC(=O)NCC#C[CH]C(C)(C)C + [H] | 377.0
H: CC#CCC(C)(C)C | CC#C[CH]C(C)(C)C + [H] | 375.5

substituent: molecule | product | bond dissociation enthalpy (kJ/mol)
amino: NC(CO)Cc1ccc(F)cc1 | N[C](CO)Cc1ccc(F)cc1 + [H] | 386.8
H: OCCCc1ccc(F)cc1 | OC[CH]Cc1ccc(F)cc1 + [H] | 417.6
tert-butyl: CC(C)(C)C(CO)Cc1ccc(F)cc1 | CC(C)(C)[C](CO)Cc1ccc(F)cc1 + [H] | 406.9
phenyl: OCC(Cc1ccc(F)cc1)c1ccccc1 | OC[C](Cc1ccc(F)cc1)c1ccccc1 + [H] | 377.6
benzyl: OCC(Cc1ccccc1)Cc1ccc(F)cc1 | OC[C](Cc1ccccc1)Cc1ccc(F)cc1 + [H] | 406.8
chloro: OCC(Cl)Cc1ccc(F)cc1 | OC[C](Cl)Cc1ccc(F)cc1 + [H] | 410.8
methoxycarbonyl: COC(=O)C(CO)Cc1ccc(F)cc1 | COC(=O)[C](CO)Cc1ccc(F)cc1 + [H] | 394.4

### Deprotonation enthalpy

substituent: molecule | product | deprotonation enthalpy (kJ/mol)
vinyl: C=CC(N)C(=O)OCN(C)C | C=C[C-](N)C(=O)OCN(C)C | 1474.5
mercapto: CN(C)COC(=O)C(N)S | CN(C)COC(=O)[C-](N)S | 1523.1
ethynyl: C#CC(N)C(=O)OCN(C)C | C#C[C-](N)C(=O)OCN(C)C | 1465.7
hydroxymethyl: CN(C)COC(=O)C(N)CO | CN(C)COC(=O)[C-](N)CO | 1528.7
methoxy: COC(N)C(=O)OCN(C)C | CO[C-](N)C(=O)OCN(C)C | 1562.3
methylsulfonyl: CN(C)COC(=O)C(N)S(C)(=O)=O | CN(C)COC(=O)[C-](N)S(C)(=O)=O | 1447.8
formyl: CN(C)COC(=O)C(N)C=O | CN(C)COC(=O)[C-](N)C=O | 1410.8
phenyl: CN(C)COC(=O)C(N)c1ccccc1 | CN(C)COC(=O)[C-](N)c1ccccc1 | 1477.6